Effects of one substituent, calculated (gas phase, 298.15 K, ±0.5 kcal/mol)

Bond dissociation enthalpy:

| substituent | molecule | product | bond dissociation enthalpy (kcal/mol) |
| --- | --- | --- | --- |
| methoxymethyl | C=CCCC(C=C)COC | C=C[CH]CC(C=C)COC + [H] | 84.6 |
| propargyl | C#CCC(C=C)CCC=C | C#CCC(C=C)C[CH]C=C + [H] | 85.5 |
| isopropyl | C=CCCC(C=C)C(C)C | C=C[CH]CC(C=C)C(C)C + [H] | 85.5 |
| trimethylsilyl | C=CCCC(C=C)[Si](C)(C)C | C=C[CH]CC(C=C)[Si](C)(C)C + [H] | 85.6 |
| hydroxy | C=CCCC(O)C=C | C=C[CH]CC(O)C=C + [H] | 85.8 |
| propynyl | C=CCCC(C#CC)C=C | C=C[CH]CC(C#CC)C=C + [H] | 85.8 |
| acetamido | C=CCCC(C=C)NC(C)=O | C=C[CH]CC(C=C)NC(C)=O + [H] | 85.9 |
| fluoro | C=CCCC(F)C=C | C=C[CH]CC(F)C=C + [H] | 85.9 |
| 4-methylphenyl | C=CCCC(C=C)c1ccc(C)cc1 | C=C[CH]CC(C=C)c1ccc(C)cc1 + [H] | 85.9 |
| 4-aminophenyl | C=CCCC(C=C)c1ccc(N)cc1 | C=C[CH]CC(C=C)c1ccc(N)cc1 + [H] | 86.0 |
| 4-pyridyl | C=CCCC(C=C)c1ccncc1 | C=C[CH]CC(C=C)c1ccncc1 + [H] | 86.2 |
| cyano | C=CCCC(C#N)C=C | C=C[CH]CC(C#N)C=C + [H] | 86.3 |

| substituent | molecule | product | bond dissociation enthalpy (kcal/mol) |
| --- | --- | --- | --- |
| cyclopropyl | C=Cc1ccccc1C1CC1 | C=Cc1[c]cccc1C1CC1 + [H] | 112.0 |
| isopropyl | C=Cc1ccccc1C(C)C | C=Cc1[c]cccc1C(C)C + [H] | 112.0 |
| methoxy | C=Cc1ccccc1OC | C=Cc1[c]cccc1OC + [H] | 112.0 |
| H | C=Cc1ccccc1 | C=Cc1[c]cccc1 + [H] | 112.1 |
| aminomethyl | C=Cc1ccccc1CN | C=Cc1[c]cccc1CN + [H] | 112.2 |
| hydroxymethyl | C=Cc1ccccc1CO | C=Cc1[c]cccc1CO + [H] | 112.2 |
| vinyl | C=Cc1ccccc1C=C | C=Cc1[c]cccc1C=C + [H] | 112.3 |
| acetoxy | C=Cc1ccccc1OC(C)=O | C=Cc1[c]cccc1OC(C)=O + [H] | 112.5 |
| amino | C=Cc1ccccc1N | C=Cc1[c]cccc1N + [H] | 112.5 |
| hydroxy | C=Cc1ccccc1O | C=Cc1[c]cccc1O + [H] | 112.5 |
| methylsulfonyl | C=Cc1ccccc1S(C)(=O)=O | C=Cc1[c]cccc1S(C)(=O)=O + [H] | 112.8 |
| nitro | C=Cc1ccccc1[N+](=O)[O-] | C=Cc1[c]cccc1[N+](=O)[O-] + [H] | 112.9 |

Proton affinity:

| substituent | molecule | product | proton affinity (kcal/mol) |
| --- | --- | --- | --- |
| carboxy | O=C(CCO)CCC(=O)C(=O)O | O=C(O)C(=O)CCC(=[OH+])CCO | 207.3 |
| methoxycarbonyl | COC(=O)C(=O)CCC(=O)CCO | COC(=O)C(=O)CCC(=[OH+])CCO | 212.8 |
| H | O=CCCC(=O)CCO | O=CCCC(=[OH+])CCO | 213.1 |
| hydroxy | O=C(O)CCC(=O)CCO | O=C(O)CCC(=[OH+])CCO | 213.2 |
| propargyl | C#CCC(=O)CCC(=O)CCO | C#CCC(=O)CCC(=[OH+])CCO | 215.2 |
| methyl | CC(=O)CCC(=O)CCO | CC(=O)CCC(=[OH+])CCO | 216.7 |